# Vibrations, calculated (isolated molecules, harmonic)

## CC(=O)Nc1c(O)nsc1C(=O)N[C@@H]1CCCCC[C@H]2CCC[C@H]21, C17H25N3O3S

Frequencies (harmonic, cm-1): 4, 24, 35, 37, 52, 53, 67, 95, 98, 125, 141, 172, 195, 234, 240, 251, 256, 272, 295, 304, 320, 333, 340, 356, 368, 420, 437, 438, 454, 481, 499, 506, 543, 563, 564, 596, 604, 612, 627, 730, 740, 765, 775, 784, 794, 811, 830, 846, 877, 882, 888, 908, 916, 918, 942, 943, 954, 1006, 1015, 1020, 1036, 1042, 1044, 1051, 1065, 1084, 1097, 1120, 1131, 1134, 1139, 1157, 1163, 1195, 1209, 1239, 1241, 1257, 1260, 1282, 1288, 1296, 1313, 1315, 1330, 1331, 1343, 1348, 1350, 1363, 1372, 1376, 1390, 1396, 1400, 1401, 1412, 1413, 1415, 1479, 1488, 1489, 1491, 1492, 1497, 1498, 1499, 1505, 1508, 1514, 1520, 1576, 1593, 1632, 1684, 1725, 2993, 3006, 3010, 3017, 3021, 3026, 3032, 3034, 3039, 3041, 3056, 3059, 3062, 3063, 3072, 3086, 3094, 3098, 3105, 3122, 3144, 3159, 3225, 3409, 3606
Zero-point energy: 261.5 kcal/mol
Entropy at 298.15 K (vibrations below 60 cm^-1 counted as 60): 664.2 J/(mol K)
Rotational constants (GHz): 0.375, 0.113, 0.104

## CC(C)[C@@H](Oc1ccccc1)Oc1cc2onnc2c(CCO)n1, C17H19N3O4

Frequencies (harmonic, cm-1): 14, 30, 33, 44, 60, 72, 76, 92, 121, 138, 170, 196, 210, 215, 231, 245, 258, 264, 280, 300, 307, 320, 340, 384, 408, 421, 441, 465, 494, 516, 544, 568, 584, 604, 625, 630, 644, 694, 705, 711, 714, 769, 781, 822, 839, 845, 849, 878, 883, 914, 932, 937, 951, 967, 977, 986, 995, 1005, 1014, 1020, 1045, 1064, 1092, 1099, 1104, 1120, 1143, 1169, 1171, 1182, 1198, 1201, 1223, 1242, 1261, 1267, 1324, 1330, 1340, 1357, 1360, 1365, 1381, 1386, 1402, 1414, 1417, 1420, 1436, 1450, 1479, 1489, 1492, 1494, 1500, 1509, 1511, 1516, 1523, 1533, 1639, 1647, 1652, 1663, 3036, 3037, 3045, 3046, 3050, 3098, 3110, 3116, 3119, 3120, 3122, 3137, 3183, 3192, 3204, 3211, 3225, 3245, 3836
Zero-point energy: 216.3 kcal/mol
Entropy at 298.15 K (vibrations below 60 cm^-1 counted as 60): 646.5 J/(mol K)
Rotational constants (GHz): 0.301, 0.182, 0.149

## COc1ccc2ccc(F)cc2n1, C10H8FNO

Frequencies (harmonic, cm-1): 88, 114, 162, 177, 202, 296, 309, 322, 405, 441, 457, 464, 480, 564, 635, 636, 688, 694, 780, 787, 816, 820, 852, 889, 964, 970, 991, 1001, 1062, 1125, 1146, 1185, 1186, 1219, 1241, 1268, 1295, 1341, 1386, 1422, 1462, 1475, 1493, 1509, 1516, 1558, 1626, 1658, 1675, 3058, 3137, 3172, 3184, 3185, 3221, 3221, 3224
Zero-point energy: 100.4 kcal/mol
Entropy at 298.15 K (vibrations below 60 cm^-1 counted as 60): 412.8 J/(mol K)
Rotational constants (GHz): 1.778, 0.510, 0.398